**Reaction enthalpies from bond strengths, calculated (isolated molecules, 298.15 K, bond dissociation enthalpies in kcal/mol, ±0.5 kcal/mol)**

CC(CCF)c1ccccc1 + hydrogen, [H][H] -> isopropylbenzene, CC(C)c1ccccc1 + fluoromethane, CF
Broken: C-C in CC(CCF)c1ccccc1 92.8, H-H in hydrogen, [H][H] 104.1
Formed: C-H in isopropylbenzene, CC(C)c1ccccc1 101.5, C-H in fluoromethane, CF 101.0
ΔH = 196.9 - 202.5 = -5.6 kcal/mol